**Heats of reaction, calculated (gas phase, 298.15 K, ±0.6 kcal/mol)**

reaction	type	ΔH (kcal/mol)	ΔG (kcal/mol)
CS(=O)(=O)OCC(=O)O + ClCl = CS(=O)(=O)OC(Cl)C(=O)O + Cl	chlorination of a saturated carbon	-23.5	-22.8
CS(=O)(=O)OCC(=O)O + CO = COC(=O)COS(C)(=O)=O + O	esterification with methanol	-5.5	-4.2
CS(=O)(=O)OCC(=O)O + ClCl = O=C(O)COS(=O)(=O)CCl + Cl	chlorination of a saturated carbon	-20.7	-20.2
CS(=O)(=O)OCC(=O)O + C = CC(=O)O + COS(C)(=O)=O	exchange of groups with methane	1.5	-2.1
CS(=O)(=O)OCC(=O)O + C = CCOS(C)(=O)=O + O=CO	exchange of groups with methane	5.5	2.6
CS(=O)(=O)OCC(=O)O = COS(C)(=O)=O + O=C=O	loss of carbon dioxide	-7.6	-19.2
CS(=O)(=O)OCC(=O)O + N = NCC(=O)O + CS(=O)(=O)O	exchange of methylsulfonyloxy for amino	-1.9	-4.2
CS(=O)(=O)OCC(=O)O + O = CS(=O)(=O)O + O=C(O)CO	hydrolysis of the sulfonate or sulfate	1.3	-0.6